Calculated reaction energies (isolated molecules, 298.15 K, ±2 to 5 kJ/mol):

{"reaction": "CSc1cccc(S)n1 + O[N+](=O)[O-] = CSc1cc([N+](=O)[O-])cc(S)n1 + O", "type": "nitration of the aromatic ring with nitric acid", "delta_h_kj_per_mol": -115}
{"reaction": "CSc1cccc(S)n1 + ClCl = CSc1cc(Cl)cc(S)n1 + Cl", "type": "chlorination of the aromatic ring", "delta_h_kj_per_mol": -121}
{"reaction": "CSc1cccc(S)n1 + ClCl = CSc1ccc(Cl)c(S)n1 + Cl", "type": "chlorination of the aromatic ring", "delta_h_kj_per_mol": -118}
{"reaction": "CSc1cccc(S)n1 + ClCl = Sc1cccc(SCCl)n1 + Cl", "type": "chlorination of a saturated carbon", "delta_h_kj_per_mol": -109}
{"reaction": "CSc1cccc(S)n1 + O[N+](=O)[O-] = CSc1ccc([N+](=O)[O-])c(S)n1 + O", "type": "nitration of the aromatic ring with nitric acid", "delta_h_kj_per_mol": -109}
{"reaction": "CSc1cccc(S)n1 + OO = CS(=O)c1cccc(S)n1 + O", "type": "oxidation of the sulfur atom with hydrogen peroxide", "delta_h_kj_per_mol": -204}
{"reaction": "FCC=CC1CC1c1ccc(Cl)cc1 + [H][H] = CC(C=CCF)Cc1ccc(Cl)cc1", "type": "opening of the three-membered ring with hydrogen", "delta_h_kj_per_mol": -144}
{"reaction": "FCC=CC1CC1c1ccc(Cl)cc1 + ClCl = FCC=CC1CC1(Cl)c1ccc(Cl)cc1 + Cl", "type": "chlorination of a saturated carbon", "delta_h_kj_per_mol": -116}
{"reaction": "FCC=CC1CC1c1ccc(Cl)cc1 + BrBr = FCC(Br)C(Br)C1CC1c1ccc(Cl)cc1", "type": "addition of bromine to the C=C bond", "delta_h_kj_per_mol": -116}
{"reaction": "FCC=CC1CC1c1ccc(Cl)cc1 + O = OC(CCF)C1CC1c1ccc(Cl)cc1", "type": "addition of water to the C=C bond", "delta_h_kj_per_mol": -49}
{"reaction": "FCC=CC1CC1c1ccc(Cl)cc1 + O[N+](=O)[O-] = O=[N+]([O-])c1cc(C2CC2C=CCF)ccc1Cl + O", "type": "nitration of the aromatic ring with nitric acid", "delta_h_kj_per_mol": -94}
{"reaction": "FCC=CC1CC1c1ccc(Cl)cc1 + C=CC=C = FCC1CC=CCC1C1CC1c1ccc(Cl)cc1", "type": "Diels-Alder reaction with 1,3-butadiene", "delta_h_kj_per_mol": -168}
{"reaction": "FCC=CC1CC1c1ccc(Cl)cc1 + Br = FCCC(Br)C1CC1c1ccc(Cl)cc1", "type": "addition of hydrogen bromide to the C=C bond", "delta_h_kj_per_mol": -77}
{"reaction": "FCC=CC1CC1c1ccc(Cl)cc1 + C = C=CC1CC1c1ccc(Cl)cc1 + CCF", "type": "exchange of groups with methane", "delta_h_kj_per_mol": 17}
{"reaction": "CC(=O)Oc1cc(C=O)n[nH]1 + C#N = CC(=O)Oc1cc(C(O)C#N)n[nH]1", "type": "addition of hydrogen cyanide to the carbonyl group", "delta_h_kj_per_mol": -42}
{"reaction": "CC(=O)Oc1cc(C=O)n[nH]1 + [H][H] = CC(=O)Oc1cc(CO)n[nH]1", "type": "hydrogenation of the C=O bond", "delta_h_kj_per_mol": -63}
{"reaction": "CC(=O)Oc1cc(C=O)n[nH]1 + CO = COC(O)c1cc(OC(C)=O)[nH]n1", "type": "addition of methanol to the carbonyl group", "delta_h_kj_per_mol": -37}
{"reaction": "CC(=O)Oc1cc(C=O)n[nH]1 + OO = CC(=O)Oc1cc(C(=O)O)n[nH]1 + O", "type": "oxidation of the C(=O)-H group with hydrogen peroxide", "delta_h_kj_per_mol": -360}
{"reaction": "CC(=O)Oc1cc(C=O)n[nH]1 + O = CC(=O)Oc1cc(C(O)O)n[nH]1", "type": "hydration of the carbonyl group", "delta_h_kj_per_mol": -16}
{"reaction": "CC(=O)Oc1cc(C=O)n[nH]1 + ClCl = CC(=O)Oc1[nH]nc(C=O)c1Cl + Cl", "type": "chlorination of the aromatic ring", "delta_h_kj_per_mol": -96}
{"reaction": "CC(=O)Oc1cc(C=O)n[nH]1 + CN = CN=Cc1cc(OC(C)=O)[nH]n1 + O", "type": "imine formation with methylamine", "delta_h_kj_per_mol": -24}
{"reaction": "CC(=O)Oc1cc(C=O)n[nH]1 + O[N+](=O)[O-] = CC(=O)Oc1[nH]nc(C=O)c1[N+](=O)[O-] + O", "type": "nitration of the aromatic ring with nitric acid", "delta_h_kj_per_mol": -80}
{"reaction": "CSC1CCC(C(=O)c2nnc3c(Br)cnnc3n2)C(F)N1 + O[N+](=O)[O-] = CSC1CCC(C(=O)c2nnc3c(Br)c([N+](=O)[O-])nnc3n2)C(F)N1 + O", "type": "nitration of the aromatic ring with nitric acid", "delta_h_kj_per_mol": -63}
{"reaction": "CSC1CCC(C(=O)c2nnc3c(Br)cnnc3n2)C(F)N1 + CN = CN=C(c1nnc2c(Br)cnnc2n1)C1CCC(SC)NC1F + O", "type": "imine formation with methylamine", "delta_h_kj_per_mol": -11}
{"reaction": "CSC1CCC(C(=O)c2nnc3c(Br)cnnc3n2)C(F)N1 + NO = CSC1CCC(C(=NO)c2nnc3c(Br)cnnc3n2)C(F)N1 + O", "type": "oxime formation", "delta_h_kj_per_mol": -49}
{"reaction": "CSC1CCC(C(=O)c2nnc3c(Br)cnnc3n2)C(F)N1 + C = CSC1CCC(C)C(F)N1 + O=Cc1nnc2c(Br)cnnc2n1", "type": "exchange of groups with methane", "delta_h_kj_per_mol": 39}
{"reaction": "CSC1CCC(C(=O)c2nnc3c(Br)cnnc3n2)C(F)N1 + ClCl = CSC1CCC(Cl)(C(=O)c2nnc3c(Br)cnnc3n2)C(F)N1 + Cl", "type": "chlorination of a saturated carbon", "delta_h_kj_per_mol": -104}
{"reaction": "CSC1CCC(C(=O)c2nnc3c(Br)cnnc3n2)C(F)N1 + [H][H] = CSC1CCC(C(O)c2nnc3c(Br)cnnc3n2)C(F)N1", "type": "hydrogenation of the C=O bond", "delta_h_kj_per_mol": -85}
{"reaction": "CSC1CCC(C(=O)c2nnc3c(Br)cnnc3n2)C(F)N1 + ClCl = CSC1CCC(C(=O)c2nnc3c(Br)c(Cl)nnc3n2)C(F)N1 + Cl", "type": "chlorination of the aromatic ring", "delta_h_kj_per_mol": -102}
{"reaction": "CSC1CCC(C(=O)c2nnc3c(Br)cnnc3n2)C(F)N1 + CO = COC(O)(c1nnc2c(Br)cnnc2n1)C1CCC(SC)NC1F", "type": "addition of methanol to the carbonyl group", "delta_h_kj_per_mol": -43}
{"reaction": "CCc1ccc2c(Cc3ccccc3)c[nH]c2c1 + C = CC + Cc1ccc2c(Cc3ccccc3)c[nH]c2c1", "type": "exchange of groups with methane", "delta_h_kj_per_mol": 11}
{"reaction": "CCc1ccc2c(Cc3ccccc3)c[nH]c2c1 + ClCl = CCc1ccc2c(Cc3ccccc3)c(Cl)[nH]c2c1 + Cl", "type": "chlorination of the aromatic ring", "delta_h_kj_per_mol": -119}
{"reaction": "CCc1ccc2c(Cc3ccccc3)c[nH]c2c1 + O[N+](=O)[O-] = CCc1ccc2c(Cc3ccccc3)c[nH]c2c1[N+](=O)[O-] + O", "type": "nitration of the aromatic ring with nitric acid", "delta_h_kj_per_mol": -133}
{"reaction": "CCc1ccc2c(Cc3ccccc3)c[nH]c2c1 + ClCl = ClCCc1ccc2c(Cc3ccccc3)c[nH]c2c1 + Cl", "type": "chlorination of a saturated carbon", "delta_h_kj_per_mol": -123}
{"reaction": "CCc1ccc2c(Cc3ccccc3)c[nH]c2c1 + ClCl = CC(Cl)c1ccc2c(Cc3ccccc3)c[nH]c2c1 + Cl", "type": "chlorination of a saturated carbon", "delta_h_kj_per_mol": -128}
{"reaction": "CCc1ccc2c(Cc3ccccc3)c[nH]c2c1 + O[N+](=O)[O-] = CCc1ccc2c(Cc3ccccc3[N+](=O)[O-])c[nH]c2c1 + O", "type": "nitration of the aromatic ring with nitric acid", "delta_h_kj_per_mol": -123}
{"reaction": "CCc1ccc2c(Cc3ccccc3)c[nH]c2c1 + ClCl = CCc1ccc2c(Cc3ccc(Cl)cc3)c[nH]c2c1 + Cl", "type": "chlorination of the aromatic ring", "delta_h_kj_per_mol": -124}
{"reaction": "CCc1ccc2c(Cc3ccccc3)c[nH]c2c1 + C = CCc1ccc2c(C)c[nH]c2c1 + Cc1ccccc1", "type": "exchange of groups with methane", "delta_h_kj_per_mol": 13}
{"reaction": "ON1CCNCC1 + ClCl = ON1CCNCC1Cl + Cl", "type": "chlorination of a saturated carbon", "delta_h_kj_per_mol": -147}
{"reaction": "ON1CCNCC1 + ClCl = ON1CCNC(Cl)C1 + Cl", "type": "chlorination of a saturated carbon", "delta_h_kj_per_mol": -145}
{"reaction": "C=CCCOC(=N)CCCO + BrBr = N=C(CCCO)OCCC(Br)CBr", "type": "addition of bromine to the C=C bond", "delta_h_kj_per_mol": -124}
{"reaction": "C=CCCOC(=N)CCCO = C=CCCOC(=N)CCC=O + [H][H]", "type": "loss of hydrogen from the alcohol", "delta_h_kj_per_mol": 76}
{"reaction": "C=CCCOC(=N)CCCO + C = C=CC + CCOC(=N)CCCO", "type": "exchange of groups with methane", "delta_h_kj_per_mol": 9}
{"reaction": "C=CCCOC(=N)CCCO + O = CC(O)CCOC(=N)CCCO", "type": "addition of water to the C=C bond", "delta_h_kj_per_mol": -51}
{"reaction": "C=CCCOC(=N)CCCO + Cl = CC(Cl)CCOC(=N)CCCO", "type": "addition of hydrogen chloride to the C=C bond", "delta_h_kj_per_mol": -73}
{"reaction": "C=CCCOC(=N)CCCO + [H][H] = C=CCCOC(N)CCCO", "type": "hydrogenation of the C=N bond", "delta_h_kj_per_mol": -58}
{"reaction": "C=CCCOC(=N)CCCO + C = C=CCCOC(=N)CCC + CO", "type": "exchange of groups with methane", "delta_h_kj_per_mol": 28}
{"reaction": "C=CCCOC(=N)CCCO + Cl = N=C(CCCO)OCCCCCl", "type": "addition of hydrogen chloride to the C=C bond", "delta_h_kj_per_mol": -64}
{"reaction": "Fc1cc(S)on1 + O[N+](=O)[O-] = O=[N+]([O-])c1c(F)noc1S + O", "type": "nitration of the aromatic ring with nitric acid", "delta_h_kj_per_mol": -94}
{"reaction": "Fc1cc(S)on1 + ClCl = Fc1noc(S)c1Cl + Cl", "type": "chlorination of the aromatic ring", "delta_h_kj_per_mol": -97}